Bond lengths and angles, calculated (isolated molecules, atoms numbered as in the SMILES, hydrogens last):

CC(=O)OC[C@](N)(O)C(C)C:

| bond | length (Å) |
| --- | --- |
| C1-C2 | 1.497 |
| C2=O3 | 1.207 |
| C2-O4 | 1.344 |
| O4-C5 | 1.436 |
| C5-C6 | 1.526 |
| C6-N7 | 1.439 |
| C6-O8 | 1.430 |
| C6-C9 | 1.539 |
| C9-C10 | 1.524 |
| C9-C11 | 1.526 |

| angle | value (degrees) |
| --- | --- |
| C1-C2-O3 | 125.2 |
| C1-C2-O4 | 110.9 |
| O3-C2-O4 | 123.9 |
| C2-O4-C5 | 116.5 |
| O4-C5-C6 | 111.1 |
| C5-C6-N7 | 108.4 |
| C5-C6-O8 | 109.7 |
| C5-C6-C9 | 109.9 |
| N7-C6-O8 | 108.9 |
| N7-C6-C9 | 110.7 |
| O8-C6-C9 | 109.2 |
| C6-C9-C10 | 110.9 |
| C6-C9-C11 | 113.2 |
| C10-C9-C11 | 110.3 |

CC(=O)OC[C@](N)(O)[C@H]1CO1:

| bond | length (Å) |
| --- | --- |
| C1-C2 | 1.498 |
| C2=O3 | 1.205 |
| C2-O4 | 1.346 |
| O4-C5 | 1.427 |
| C5-C6 | 1.525 |
| C6-N7 | 1.441 |
| C6-O8 | 1.418 |
| C6-C9 | 1.516 |
| C9-C10 | 1.450 |
| C10-O11 | 1.444 |
| O11-C9 | 1.437 |

| angle | value (degrees) |
| --- | --- |
| C1-C2-O3 | 125.6 |
| C1-C2-O4 | 110.5 |
| O3-C2-O4 | 124.0 |
| C2-O4-C5 | 116.8 |
| O4-C5-C6 | 113.2 |
| C5-C6-N7 | 110.1 |
| C5-C6-O8 | 102.9 |
| C5-C6-C9 | 113.0 |
| N7-C6-O8 | 114.1 |
| N7-C6-C9 | 107.3 |
| O8-C6-C9 | 109.5 |
| C6-C9-C10 | 121.4 |
| C6-C9-O11 | 113.3 |
| C10-C9-O11 | 60.0 |